Computed electron affinities of radicals (gas phase, 298.15 K, machine-learned potential, ±0.02 eV)

radical	anion	electron affinity (eV)
[NH]C1CCCC1Br	[NH-]C1CCCC1Br	1.168
NC1CCC[C]1C(=O)O	NC1CCC[C-]1C(=O)O	1.718
NC1CCCC1C([O])=O	NC1CCCC1C(=O)[O-]	3.499
[NH]C1CCCC1C1CC1	[NH-]C1CCCC1C1CC1	0.890